One bond to hydrogen stretched or pressed, calculated positions (Å) and forces (eV/Å, ±0.009). Atoms in the order of the SMILES, hydrogens last

molecule                      bond    relaxed length (Å)  length (Å)  force on H, away from its neighbour (eV/Å)  energy above the relaxed shape (eV)
CS[C@H](O)CNC(C)=O            C3–H13  1.091               1.199       -2.563                                      0.155
COC/C=C/C(=O)CCF              C1–H13  1.086               1.411       -4.603                                      1.013
NC(=O)C[C@](N)(O)c1ccc(F)cc1  N6–H20  1.014               1.114       -3.189                                      0.179
CC(C)(C)/C=C\C=C=O            C1–H11  1.090               1.002       3.720                                       0.149
C=CCC#C[S@](C)=O              C7–H16  1.089               1.197       -2.688                                      0.162
CN(CB(O)O)N=O                 C1–H10  1.090               1.200       -2.647                                      0.161

CS[C@H](O)CNC(C)=O

Positions:
C1 1.398 2.838 0.745
S2 1.366 1.092 0.305
C3 -0.064 1.167 -0.826
O4 -1.243 1.581 -0.209
C5 -0.186 -0.186 -1.531
N6 0.018 -1.347 -0.682
C7 -0.822 -1.664 0.326
C8 -0.470 -2.883 1.132
O9 -1.817 -0.993 0.578
H10 1.636 3.453 -0.119
H11 2.168 2.968 1.501
H12 0.433 3.125 1.155
H13 0.192 1.999 -1.651
H14 -1.623 0.797 0.224
H15 -1.183 -0.238 -1.971
H16 0.551 -0.242 -2.329
H17 0.871 -1.866 -0.775
H18 0.339 -3.465 0.698
H19 -0.182 -2.558 2.131
H20 -1.358 -3.504 1.225

Forces:
C1 -0.010 -0.003 0.047
S2 -0.043 0.058 -0.053
C3 0.487 1.662 -1.540
O4 0.132 0.042 -0.090
C5 -0.015 0.045 -0.111
N6 0.020 0.009 0.008
C7 -0.029 0.025 0.012
C8 0.011 -0.019 0.027
O9 0.015 -0.011 -0.001
H10 0.004 -0.007 -0.018
H11 -0.007 -0.005 -0.005
H12 0.019 -0.002 -0.014
H13 -0.582 -1.785 1.745
H14 0.001 -0.031 -0.013
H15 0.017 0.011 0.007
H16 -0.007 0.001 0.019
H17 -0.006 -0.001 -0.001
H18 -0.008 0.012 0.003
H19 -0.006 -0.006 -0.023
H20 0.010 0.006 -0.001

COC/C=C/C(=O)CCF

Positions:
C1 -3.940 -0.310 -0.559
O2 -2.554 -0.174 -0.338
C3 -1.812 -0.827 -1.333
C4 -0.354 -0.685 -1.086
C5 0.184 -0.035 -0.051
C6 1.657 0.046 0.100
O7 2.427 -0.466 -0.692
C8 2.161 0.808 1.301
C9 3.667 0.826 1.371
F10 4.054 1.533 2.503
H11 -4.230 0.126 -1.519
H12 -4.239 -1.362 -0.545
H13 -4.601 0.376 0.482
H14 -2.053 -0.415 -2.324
H15 -2.070 -1.895 -1.368
H16 0.310 -1.150 -1.805
H17 -0.443 0.441 0.689
H18 1.766 1.825 1.260
H19 1.743 0.355 2.204
H20 4.099 1.318 0.503
H21 4.075 -0.179 1.446

Forces:
C1 -1.501 1.852 2.842
O2 -0.356 0.139 0.217
C3 -0.035 -0.063 -0.137
C4 0.012 0.034 0.073
C5 -0.007 -0.030 -0.057
C6 0.031 -0.015 -0.022
O7 -0.029 0.017 0.027
C8 -0.002 -0.019 -0.001
C9 -0.001 0.014 -0.006
F10 0.002 0.001 0.004
H11 -0.116 0.196 0.191
H12 -0.115 0.113 0.254
H13 2.128 -2.244 -3.410
H14 0.007 -0.006 0.013
H15 0.002 -0.002 0.002
H16 -0.003 -0.005 -0.013
H17 -0.018 0.015 0.019
H18 0.001 0.011 0.001
H19 0.000 -0.001 -0.003
H20 0.001 -0.010 0.005
H21 -0.002 0.003 0.000

NC(=O)C[C@](N)(O)c1ccc(F)cc1

Positions:
N1 -2.801 -2.720 0.041
C2 -2.106 -1.858 -0.731
O3 -2.451 -1.599 -1.876
C4 -0.871 -1.257 -0.096
C5 -0.510 0.110 -0.699
N6 -1.627 1.010 -0.479
O7 -0.172 -0.055 -2.065
C8 0.714 0.659 0.008
C9 1.971 0.600 -0.589
C10 3.096 1.075 0.079
C11 2.941 1.599 1.348
F12 4.023 2.057 1.999
C13 1.709 1.671 1.971
C14 0.593 1.197 1.290
H15 -2.538 -2.907 0.988
H16 -3.610 -3.170 -0.349
H17 -1.008 -1.157 0.981
H18 -0.036 -1.938 -0.271
H19 -1.372 1.931 -0.816
H20 -2.494 0.668 -1.090
H21 -0.918 -0.533 -2.454
H22 2.062 0.192 -1.583
H23 4.076 1.045 -0.372
H24 1.632 2.093 2.962
H25 -0.383 1.258 1.749

Forces:
N1 -0.005 -0.007 0.002
C2 0.044 -0.018 0.101
O3 -0.038 0.005 -0.098
C4 0.003 0.013 -0.016
C5 -0.085 -0.052 -0.110
N6 -2.382 -0.931 -1.457
O7 0.028 -0.009 0.014
C8 0.017 0.021 0.025
C9 -0.027 0.020 0.033
C10 -0.016 -0.013 -0.011
C11 -0.020 -0.007 0.008
F12 0.014 0.007 0.003
C13 -0.016 -0.008 -0.028
C14 0.023 -0.001 -0.016
H15 -0.001 0.002 0.000
H16 0.001 -0.003 -0.001
H17 0.000 -0.002 -0.007
H18 -0.004 -0.004 0.005
H19 -0.079 -0.012 -0.094
H20 2.541 0.998 1.652
H21 -0.005 0.004 -0.003
H22 0.006 -0.007 -0.016
H23 0.011 -0.003 -0.006
H24 0.001 0.008 0.014
H25 -0.010 0.001 0.005

CC(C)(C)/C=C\C=C=O

Positions:
C1 1.315 -0.692 -0.761
C2 0.707 0.447 0.063
C3 -0.023 1.432 -0.857
C4 1.846 1.197 0.756
C5 -0.223 -0.091 1.132
C6 -1.349 -0.807 0.990
C7 -1.968 -1.250 -0.254
C8 -3.088 -1.952 -0.253
O9 -4.070 -2.569 -0.253
H10 2.009 -0.289 -1.500
H11 1.820 -1.323 -0.168
H12 0.559 -1.269 -1.289
H13 -0.431 2.262 -0.279
H14 0.670 1.838 -1.596
H15 -0.848 0.964 -1.390
H16 2.400 0.531 1.418
H17 1.459 2.025 1.351
H18 2.541 1.602 0.020
H19 0.061 0.132 2.155
H20 -1.871 -1.096 1.893
H21 -1.561 -1.037 -1.229

Forces:
C1 -1.727 2.191 -2.098
C2 -0.055 0.049 -0.070
C3 0.000 0.028 0.040
C4 -0.011 0.003 0.006
C5 0.002 -0.004 0.038
C6 0.020 0.014 -0.006
C7 -0.043 -0.025 0.011
C8 0.052 0.031 0.001
O9 -0.025 -0.014 0.001
H10 -0.045 0.041 -0.039
H11 1.869 -2.326 2.221
H12 -0.049 0.044 -0.052
H13 0.001 -0.007 -0.012
H14 -0.002 -0.006 0.001
H15 -0.004 -0.002 -0.005
H16 0.007 -0.002 0.006
H17 0.006 -0.015 -0.007
H18 0.001 0.001 -0.001
H19 -0.005 -0.003 -0.017
H20 -0.002 -0.002 -0.004
H21 0.008 0.003 -0.014

C=CCC#C[S@](C)=O

Positions:
C1 0.233 -2.248 -1.288
C2 0.146 -1.335 -2.251
C3 -0.225 0.112 -2.049
C4 -0.462 0.465 -0.655
C5 -0.631 0.724 0.516
S6 -1.073 0.988 2.165
C7 0.490 1.744 2.636
O8 -1.139 -0.315 2.853
H9 0.502 -3.268 -1.522
H10 0.036 -2.003 -0.254
H11 0.345 -1.611 -3.279
H12 0.567 0.750 -2.446
H13 -1.120 0.342 -2.632
H14 0.404 1.990 3.692
H15 1.283 1.020 2.472
H16 0.659 2.732 1.982

Forces:
C1 -0.005 -0.003 -0.011
C2 0.007 0.000 0.004
C3 -0.030 -0.006 -0.019
C4 -0.006 0.004 0.022
C5 0.004 -0.016 -0.016
S6 -0.016 0.051 -0.025
C7 0.306 2.012 -1.340
O8 0.034 0.031 -0.010
H9 0.002 0.000 -0.003
H10 -0.001 0.004 0.015
H11 -0.001 0.003 -0.002
H12 0.017 0.006 -0.004
H13 0.015 -0.005 0.010
H14 0.013 0.078 -0.041
H15 0.040 0.056 -0.056
H16 -0.378 -2.214 1.477

CN(CB(O)O)N=O

Positions:
C1 -1.816 -0.159 1.035
N2 -0.478 -0.561 0.662
C3 -0.024 -0.463 -0.727
B4 1.013 0.720 -0.979
O5 0.705 1.629 -1.944
O6 2.164 0.829 -0.280
N7 0.273 -1.055 1.609
O8 1.421 -1.365 1.256
H9 -1.925 -0.321 2.102
H10 -2.623 -0.814 0.436
H11 -1.968 0.893 0.802
H12 0.452 -1.416 -0.976
H13 -0.916 -0.347 -1.339
H14 1.401 2.283 -2.047
H15 2.248 0.088 0.338

Forces:
C1 -1.505 -1.340 -1.231
N2 -0.142 0.041 -0.056
C3 0.002 -0.036 -0.007
B4 0.003 0.042 -0.022
O5 0.016 -0.006 0.010
O6 -0.010 0.000 -0.010
N7 0.029 -0.048 0.038
O8 -0.033 0.020 0.008
H9 -0.054 -0.062 -0.016
H10 1.764 1.458 1.330
H11 -0.065 -0.068 -0.068
H12 -0.008 0.016 0.003
H13 0.001 0.005 0.004
H14 -0.011 -0.015 0.006
H15 0.009 -0.008 0.010